## Bond strengths (computed, isolated molecules, 298.15 K, some bonds left out, ±0.019 eV)

### CON1C=CCC1

bond,radicals formed,bond dissociation enthalpy (eV)
N-O,methoxy radical (C[O]) + C1=C[N]CC1,1.628
C-O,methyl radical ([CH3]) + [O]N1C=CCC1,2.127
C-H,CON1C=C[CH]C1 + hydrogen atom ([H]),3.619
C-H,CON1[CH]CC=C1 + hydrogen atom ([H]),4.062
C-H,[CH2]ON1C=CCC1 + hydrogen atom ([H]),4.193
C-H,CON1C=[C]CC1 + hydrogen atom ([H]),5.035
C-H,CON1[C]=CCC1 + hydrogen atom ([H]),5.050

### C=CC(N)C(=O)O

bond,radicals formed,bond dissociation enthalpy (eV)
C-N,C=C[CH]C(=O)O + amino radical ([NH2]),2.920
C-C,C=C[CH]N + O=[C]O,3.028
C-H,C=C[C](N)C(=O)O + hydrogen atom ([H]),3.053
C-C,vinyl radical ([CH]=C) + N[CH]C(=O)O,3.468
N-H,C=CC([NH])C(=O)O + hydrogen atom ([H]),4.438
C-O,C=CC(N)[C]=O + hydroxyl radical ([OH]),4.697
C-H,C=[C]C(N)C(=O)O + hydrogen atom ([H]),4.783
C-H,[CH]=CC(N)C(=O)O + hydrogen atom ([H]),4.794

### FC(F)CO[SiH2]S

bond,radicals formed,bond dissociation enthalpy (eV)
S-H,FC(F)CO[SiH2][S] + hydrogen atom ([H]),3.888
Si-H,FC(F)CO[SiH]S + hydrogen atom ([H]),3.976
C-C,F[CH]F + [CH2]O[SiH2]S,3.988
S-Si,FC(F)CO[SiH2] + sulfanyl radical ([SH]),4.074
C-H,FC(F)[CH]O[SiH2]S + hydrogen atom ([H]),4.210
C-O,[CH2]C(F)F + [O][SiH2]S,4.212
C-H,F[C](F)CO[SiH2]S + hydrogen atom ([H]),4.430
O-Si,[O]CC(F)F + [SiH2]S,5.020
C-F,fluorine atom ([F]) + F[CH]CO[SiH2]S,5.235

### CC(N=O)P(C)C

bond,radicals formed,bond dissociation enthalpy (eV)
C-N,C[CH]P(C)C + [N]=O,1.610
C-P,C[CH]N=O + C[P]C,1.850
C-C,methyl radical ([CH3]) + CP(C)[CH]N=O,2.544
C-H,C[C](N=O)P(C)C + hydrogen atom ([H]),2.980
C-P,C[P]C(C)N=O + methyl radical ([CH3]),3.250
C-H,[CH2]P(C)C(C)N=O + hydrogen atom ([H]),4.225
C-H,[CH2]C(N=O)P(C)C + hydrogen atom ([H]),4.355

### COC(C)(O)SC

bond,radicals formed,bond dissociation enthalpy (eV)
C-S,CO[C](C)O + C[S],3.034
C-S,COC(C)(O)[S] + methyl radical ([CH3]),3.284
C-O,methoxy radical (C[O]) + CS[C](C)O,3.708
C-C,CO[C](O)SC + methyl radical ([CH3]),3.821
C-H,[CH2]SC(C)(O)OC + hydrogen atom ([H]),4.076
C-O,CO[C](C)SC + hydroxyl radical ([OH]),4.157
C-H,[CH2]OC(C)(O)SC + hydrogen atom ([H]),4.209
C-H,[CH2]C(O)(OC)SC + hydrogen atom ([H]),4.432

### C#CCCC(=N)N

bond,radicals formed,bond dissociation enthalpy (eV)
C-C,C#C[CH2] + [CH2]C(=N)N,3.118
C-H,C#C[CH]CC(=N)N + hydrogen atom ([H]),3.850
C-C,C#CC[CH2] + N=[C]N,3.924
C-H,C#CC[CH]C(=N)N + hydrogen atom ([H]),4.036
N-H,C#CCCC(=[N])N + hydrogen atom ([H]),4.151
C-N,C#CCC[C]=N + amino radical ([NH2]),4.166
N-H,C#CCCC([NH])=N + hydrogen atom ([H]),4.365
C-C,[C]#C + [CH2]CC(=N)N,5.423
C-H,[C]#CCCC(=N)N + hydrogen atom ([H]),5.787

### O=C(O)NC(F)(F)F

bond,radicals formed,bond dissociation enthalpy (eV)
C-N,O=[C]O + [NH]C(F)(F)F,4.359
C-N,[NH]C(=O)O + F[C](F)F,4.541
C-O,O=[C]NC(F)(F)F + hydroxyl radical ([OH]),4.763
O-H,[O]C(=O)NC(F)(F)F + hydrogen atom ([H]),4.861
N-H,O=C(O)[N]C(F)(F)F + hydrogen atom ([H]),4.974
C-F,O=C(O)N[C](F)F + fluorine atom ([F]),5.438

### CN=CC=CC(C)(C)C

bond,radicals formed,bond dissociation enthalpy (eV)
C-C,CN=CC=C[C](C)C + methyl radical ([CH3]),2.994
C-N,methyl radical ([CH3]) + CC(C)(C)C=CC=[N],3.281
C-H,[CH2]N=CC=CC(C)(C)C + hydrogen atom ([H]),3.637
C-H,CN=[C]C=CC(C)(C)C + hydrogen atom ([H]),4.246
C-C,[CH]=CC=NC + tert-butyl radical (C[C](C)C),4.307
C-H,[CH2]C(C)(C)C=CC=NC + hydrogen atom ([H]),4.435
C-C,[CH]=NC + [CH]=CC(C)(C)C,4.537
C-H,CN=C[C]=CC(C)(C)C + hydrogen atom ([H]),4.584
C-H,CN=CC=[C]C(C)(C)C + hydrogen atom ([H]),4.713